# Reaction enthalpies from bond strengths, calculated (gas phase, 298.15 K, bond dissociation enthalpies in kJ/mol, from a machine-learned potential, ±2 kJ/mol)

NCC1CCCC1CO + [H][H] (hydrogen) -> CN (methylamine) + OCC1CCCC1 (hydroxymethylcyclopentane)
Broken: C-C in NCC1CCCC1CO 348.2, H-H in [H][H] (hydrogen) 435.4
Formed: C-H in CN (methylamine) 387.8, C-H in OCC1CCCC1 (hydroxymethylcyclopentane) 403.0
ΔH = 783.6 - 790.8 = -7.2 kJ/mol